**Vibrations (calculated, isolated molecules, harmonic)**

CC(C)(C)[C@H]1COC(=O)[C@H]1c1ccncc1, C13H17NO2

Vibrational wavenumbers, cm⁻¹: 61, 62, 70, 88, 140, 172, 194, 232, 246, 264, 270, 276, 299, 320, 356, 377, 388, 433, 497, 511, 515, 558, 669, 674, 703, 721, 763, 786, 822, 849, 888, 905, 915, 949, 952, 961, 982, 1005, 1007, 1010, 1030, 1048, 1074, 1080, 1095, 1114, 1125, 1184, 1218, 1225, 1237, 1246, 1251, 1265, 1274, 1302, 1311, 1357, 1372, 1389, 1403, 1408, 1413, 1436, 1449, 1488, 1491, 1493, 1513, 1518, 1524, 1532, 1535, 1608, 1645, 1851, 3008, 3026, 3030, 3040, 3067, 3101, 3103, 3104, 3106, 3109, 3118, 3138, 3142, 3172, 3174, 3191, 3193
Zero-point energy: 737 kJ/mol
Entropy at 298.15 K (vibrations below 60 cm^-1 counted as 60): 503.3 J/(mol K)
Rotational constants (GHz): 0.685, 0.500, 0.364

CN(C)[C@H]1NC(=O)[C@H]1[Si](C)(C)C, C8H18N2OSi

Vibrational wavenumbers, cm⁻¹: 50, 68, 98, 115, 124, 152, 167, 176, 181, 202, 212, 226, 239, 262, 270, 290, 357, 366, 423, 490, 504, 549, 615, 653, 684, 695, 705, 713, 763, 772, 818, 854, 870, 874, 911, 938, 1000, 1024, 1068, 1103, 1117, 1126, 1164, 1185, 1204, 1237, 1283, 1286, 1294, 1309, 1320, 1380, 1395, 1439, 1456, 1462, 1464, 1467, 1471, 1473, 1480, 1498, 1503, 1511, 1521, 1842, 2924, 2938, 2950, 3025, 3027, 3029, 3086, 3089, 3092, 3103, 3107, 3109, 3115, 3126, 3127, 3137, 3138, 3605
Zero-point energy: 671 kJ/mol
Entropy at 298.15 K (vibrations below 60 cm^-1 counted as 60): 513.8 J/(mol K)
Rotational constants (GHz): 1.007, 0.729, 0.524